**Electron affinities of radicals (calculated, gas phase, 298.15 K, from a machine-learned potential, ±0.02 eV)**

| radical | anion | electron affinity (eV) |
| --- | --- | --- |
| [NH]c1cccc(NC(=O)CCl)c1 | [NH-]c1cccc(NC(=O)CCl)c1 | 1.920 |
| Nc1cccc(NC(=O)[CH]Cl)c1 | Nc1cccc(NC(=O)[CH-]Cl)c1 | 2.042 |
| Nc1cccc(NC(=O)[CH]CO)c1 | Nc1cccc(NC(=O)[CH-]CO)c1 | 2.100 |
| [NH]c1cccc(NC(=O)CCO)c1 | [NH-]c1cccc(NC(=O)CCO)c1 | 2.116 |
| Nc1cccc([N]C(=O)CCl)c1 | Nc1cccc([N-]C(=O)CCl)c1 | 2.905 |
| Nc1cccc([N]C(=O)CCO)c1 | Nc1cccc([N-]C(=O)CCO)c1 | 2.946 |